Distorted molecules, computed positions (Å) and forces (meV/Å, ±9). Atoms in the order of the SMILES, hydrogens last

# O=C[C@H]1CC[C@@H](C=O)C1

Energy above the relaxed shape: 253 meV

atom  x (Å)   y (Å)   z (Å)   Fx (meV/Å)  Fy (meV/Å)  Fz (meV/Å)
O1    -1.579  -1.943  0.853   -26         -297        -244
C2    -1.304  -0.887  1.358   -245        214         290
C3    -1.005  0.381   0.620   -762        894         -590
C4    0.366   0.928   1.073   1017        -817        -1686
C5    1.228   0.962   -0.250  -680        1166        -166
C6    0.507   0.012   -1.192  1041        -1327       250
C7    0.959   -1.435  -0.904  -1217       574         -147
O8    1.753   -1.761  -0.070  748         42          505
C9    -0.989  0.197   -0.928  2065        -510        1985
H10   -1.262  -0.789  2.455   67          -31         104
H11   -1.787  1.119   0.874   108         -406        158
H12   0.836   0.207   1.730   104         54          381
H13   0.367   1.901   1.511   -290        475         485
H14   2.287   0.727   -0.096  -386        -32         -2
H15   1.155   1.977   -0.721  167         -656        566
H16   0.761   0.158   -2.236  -2          235         -320
H17   0.427   -2.209  -1.462  -143        -205        -434
H18   -1.267  1.071   -1.415  -822        1539        -758
H19   -1.573  -0.625  -1.234  -744        -909        -376

Bond to hydrogen, length, relaxed length, force on H away from its neighbour:
C2–H10 1.102 1.106 103
C3–H11 1.105 1.093 -311
C4–H12 1.083 1.091 240
C4–H13 1.067 1.088 632
C5–H14 1.096 1.087 -367
C5–H15 1.121 1.091 -842
C6–H16 1.084 1.093 339
C7–H17 1.092 1.104 437
C9–H18 1.038 1.090 1871
C9–H19 1.054 1.089 1231

# O=C(O)Cc1ccnc(Cl)n1

Energy above the relaxed shape: 489 meV

atom  x (Å)   y (Å)   z (Å)   Fx (meV/Å)  Fy (meV/Å)  Fz (meV/Å)
O1    -0.293  1.912   1.513   54          -78         0
C2    0.564   1.121   1.804   77          149         328
O3    1.422   1.311   2.822   4           24          6
C4    0.824   -0.205  1.135   -192        345         1542
C5    0.047   -0.342  -0.077  4210        -1731       -5048
C6    -1.249  -0.224  -0.329  -2198       580         1256
C7    -1.766  -0.437  -1.595  410         -285        -1061
N8    -1.003  -0.774  -2.641  -1050       207         283
C9    0.287   -0.884  -2.372  762         152         1199
Cl10  1.300   -1.315  -3.700  8           -10         -45
N11   0.906   -0.708  -1.212  -1693       606         1681
H12   1.191   2.160   3.221   17          3           -1
H13   0.501   -0.977  1.837   127         36          195
H14   1.895   -0.331  0.992   -137        -39         -286
H15   -1.879  0.064   0.497   -412        34          -95
H16   -2.824  -0.337  -1.793  14          7           44

Bond to hydrogen, length, relaxed length, force on H away from its neighbour:
O3–H12 0.966 0.966 -2
C4–H13 1.092 1.092 62
C4–H14 1.088 1.088 -93
C6–H15 1.078 1.078 177
C7–H16 1.081 1.081 -21

# CC(=O)N[C@H](C)CO

Energy above the relaxed shape: 5608 meV

atom  x (Å)   y (Å)   z (Å)   Fx (meV/Å)  Fy (meV/Å)  Fz (meV/Å)
C1    1.161   -2.515  1.095   -2172       10755       5343
C2    0.993   -0.981  0.547   -1349       -9967       2854
O3    1.883   -0.313  0.635   11809       6699        -101
N4    -0.092  -0.476  0.358   -13812      870         -1842
C5    -0.426  0.949   -0.115  670         -3520       4715
C6    -1.957  1.149   0.004   1302        566         -3498
C7    0.300   1.133   -1.367  -4537       1889        -1784
O8    1.569   1.527   -1.399  -3667       5585        -7719
H9    1.345   -2.206  2.128   1098        -743        -254
H10   0.373   -3.012  1.144   -7097       -4348       -87
H11   1.778   -2.873  0.541   7931        -4397       -5587
H12   -0.989  -1.014  0.575   2019        610         -754
H13   -0.087  1.357   0.817   1133        1954        -346
H14   -2.365  0.882   0.960   1           -60         329
H15   -2.326  0.491   -0.831  -600        792         867
H16   -2.106  2.256   -0.261  -259        -1696       498
H17   -0.427  1.872   -1.727  991         1589        -716
H18   -0.050  0.443   -2.129  785         -1459       221
H19   2.002   1.148   -0.802  5756        -5118       7862

Bond to hydrogen, length, relaxed length, force on H away from its neighbour:
C1–H9 1.094 1.088 -265
C1–H10 0.933 1.088 8306
C1–H11 0.903 1.087 10588
N4–H12 1.068 1.004 -2156
C5–H13 1.072 1.092 801
C6–H14 1.073 1.090 308
C6–H15 1.125 1.092 -910
C6–H16 1.148 1.087 -1717
C7–H17 1.097 1.090 648
C7–H18 1.086 1.098 519
O8–H19 0.829 0.970 11006

# C=CC/N=C/C=C/OC

Energy above the relaxed shape: 7405 meV

atom  x (Å)   y (Å)   z (Å)   Fx (meV/Å)  Fy (meV/Å)  Fz (meV/Å)
C1    0.175   -2.385  2.561   -598        -2101       3105
C2    -0.981  -2.621  1.951   -3257       -605        1336
C3    -1.540  -1.902  0.580   -2742       -4939       2812
N4    -0.500  -1.278  -0.046  1587        4762        -938
C5    -0.522  0.118   -0.063  -17925      -16618      10876
C6    0.189   0.847   -0.609  15587       10938       -11670
C7    -0.003  2.165   -0.876  -3079       623         1424
O8    0.677   3.054   -1.557  738         100         464
C9    1.893   2.568   -1.981  -6498       7760        -11772
H10   0.559   -2.772  3.631   -1371       622         -2719
H11   0.850   -1.848  2.042   2375        1973        -1436
H12   -1.782  -3.292  2.570   1707        1648        -1864
H13   -2.657  -1.396  0.926   3132        -694        -1183
H14   -1.809  -2.945  0.009   267         2655        779
H15   -1.721  0.359   0.376   3427        551         -939
H16   1.081   0.249   -1.167  -1614       1696        1376
H17   -0.957  2.632   -0.518  940         -547        -156
H18   2.494   3.321   -2.611  -1208       159         1492
H19   1.812   1.944   -2.808  -1079       -1970       -1261
H20   2.505   2.215   -1.488  9611        -6012       10273

Bond to hydrogen, length, relaxed length, force on H away from its neighbour:
C1–H10 1.201 1.081 -3061
C1–H11 1.007 1.080 3385
C2–H12 1.214 1.085 -2986
C3–H13 1.274 1.099 -3343
C3–H14 1.219 1.093 -2695
C5–H15 1.299 1.098 -3377
C6–H16 1.210 1.080 -2662
C7–H17 1.121 1.082 -1078
C9–H18 1.151 1.084 -1343
C9–H19 1.039 1.090 2271
C9–H20 0.862 1.090 15170

# NC(=O)C[C@H](O)CN[N+](=O)[O-]

Energy above the relaxed shape: 263 meV

atom  x (Å)   y (Å)   z (Å)   Fx (meV/Å)  Fy (meV/Å)  Fz (meV/Å)
N1    -0.878  -0.097  -3.017  8           12          38
C2    0.081   0.199   -2.112  27          10          -7
O3    1.206   0.540   -2.449  -28         -10         -4
C4    -0.327  0.065   -0.660  1           -4          -14
C5    0.597   0.870   0.248   -31         81          11
O6    1.923   0.386   0.177   8           11          -25
C7    0.207   0.797   1.715   848         -733        131
N8    0.391   -0.585  2.242   -5832       3640        945
N9    -0.739  -1.402  2.075   1141        -414        7
O10   -1.853  -0.917  1.956   509         201         127
O11   -0.474  -2.593  2.093   -285        -224        7
H12   -0.632  -0.108  -3.990  11          0           -28
H13   -1.780  -0.424  -2.733  -18         -4          -1
H14   -1.365  0.371   -0.525  0           4           0
H15   -0.262  -0.996  -0.408  1           -10         11
H16   0.558   1.922   -0.055  1           3           -16
H17   2.154   0.407   -0.763  -2          9           12
H18   0.896   1.418   2.283   -6          56          -16
H19   -0.806  1.147   1.885   -1          -285        122
H20   1.171   -1.041  2.020   3646        -2342       -1299

Bond to hydrogen, length, relaxed length, force on H away from its neighbour:
N1–H12 1.004 1.004 30
N1–H13 1.001 1.001 17
C4–H14 1.091 1.091 1
C4–H15 1.092 1.092 12
C5–H16 1.095 1.095 7
O6–H17 0.968 0.968 -12
C7–H18 1.088 1.088 20
C7–H19 1.085 1.085 -72
N8–H20 0.930 1.012 4514

# CC#C[C@H](F)C[C@H]1CO1

Energy above the relaxed shape: 240 meV

atom  x (Å)   y (Å)   z (Å)   Fx (meV/Å)  Fy (meV/Å)  Fz (meV/Å)
C1    -0.991  1.565   -3.019  -92         -232        211
C2    -1.028  0.707   -1.837  -212        -1019       1124
C3    -1.115  -0.041  -0.874  378         1074        -1835
C4    -1.100  -0.922  0.277   -1106       2204        498
F5    -2.423  -1.032  0.725   66          -261        120
C6    -0.295  -0.317  1.403   1404        -2139       1634
C7    1.201   -0.244  1.068   -1333       -569        -241
C8    2.230   -0.607  2.020   -1035       -504        1319
O9    1.853   -1.530  1.004   96          179         -34
H10   -1.120  0.996   -3.930  -2          -167        -99
H11   -0.056  2.091   -3.072  457         202         -46
H12   -1.773  2.304   -2.973  -325        243         47
H13   -0.776  -1.880  0.022   628         -1572       -316
H14   -0.634  0.651   1.691   -545        738         -17
H15   -0.429  -1.023  2.307   278         1108        -1267
H16   1.433   0.387   0.227   211         226         -87
H17   3.195   -0.190  1.966   1054        369         -328
H18   1.930   -0.889  3.046   78          121         -681

Bond to hydrogen, length, relaxed length, force on H away from its neighbour:
C1–H10 1.082 1.088 171
C1–H11 1.074 1.088 499
C1–H12 1.077 1.088 405
C4–H13 1.043 1.089 1716
C6–H14 1.065 1.092 839
C6–H15 1.155 1.090 -1701
C7–H16 1.077 1.084 246
C8–H17 1.053 1.082 1129
C8–H18 1.106 1.084 -684